Geometry (calculated, gas phase, Å, at the energy minimum):

27
C12H14S
H 0.731 -2.627 2.053
H 2.527 -0.031 -2.897
H -2.616 1.631 3.799
C 0.889 -1.236 0.405
C 0.331 -1.693 1.677
H -1.224 0.840 4.559
C -0.771 2.158 -1.907
C 2.067 -0.369 -1.978
H -0.752 3.135 -2.365
H 3.689 -1.679 -1.469
C -0.576 -1.088 2.464
H -1.773 1.234 -3.661
H -1.902 0.262 -2.125
H -0.882 2.156 -0.833
H 0.685 1.382 -3.372
H -0.755 0.017 -0.164
H 2.649 -2.449 0.635
C 0.235 -0.327 -0.429
S -1.387 0.434 2.187
H -2.682 -0.103 4.149
C 0.812 0.120 -1.619
C -1.379 1.028 -2.678
C 2.138 -1.731 0.007
H -0.863 -1.574 3.389
C 2.721 -1.297 -1.173
C 0.119 1.093 -2.498
C -2.033 0.715 3.845

Structure: CS/C=C\c1cccc(C2CC2)c1

35
C14H17NO3
O -0.079 1.685 0.669
C -2.612 -1.375 4.108
C -1.641 0.316 2.669
C 1.708 -1.050 -0.932
H 1.310 2.665 -0.155
O 1.973 3.052 -0.746
H 3.828 2.615 -1.396
H -1.307 -1.004 -0.371
H -2.981 -3.281 3.184
C -1.642 -0.593 1.612
H 3.228 1.508 -0.161
C -0.849 -0.090 -2.485
H 1.080 -1.354 -0.108
C -2.128 -0.088 3.909
C -0.037 0.793 -1.542
H 1.711 -1.545 -3.143
H 2.189 1.695 -3.021
H -0.749 0.285 -3.507
C -2.127 -1.888 1.807
H -2.987 -1.673 5.076
O -0.252 -1.386 -2.379
H -0.034 1.834 -1.859
C 1.377 0.203 -1.719
C 2.496 1.113 -2.148
H 3.352 0.501 -2.447
C 1.141 -1.154 -2.312
H 2.761 -1.263 -0.810
C -0.449 0.791 -0.082
H -2.126 0.620 4.725
C 2.945 2.075 -1.054
C -2.609 -2.276 3.048
H -1.262 1.312 2.520
N -1.196 -0.272 0.315
H -2.124 -2.590 0.982
H -1.907 -0.179 -2.245

Structure: O=C(Nc1ccccc1)[C@@H]1CO[C@@H]2C[C@@]21CCO

41
C13H23FO2SSi
C 0.160 -2.749 -0.997
C -0.589 0.707 -2.556
H 2.100 -3.307 -0.235
H -2.319 3.367 0.580
F -0.826 2.793 -1.518
H -1.740 3.943 2.146
H -1.211 -0.151 2.725
C 0.899 -2.655 1.418
H -2.061 1.273 3.326
Si -0.511 1.921 1.522
H -0.799 4.244 0.680
H -0.125 -2.748 1.789
S 1.323 -0.902 1.314
H 1.021 1.455 -0.396
C -0.909 1.424 -1.263
H -1.610 -1.108 -2.013
C 0.965 2.338 2.587
C 1.055 -3.355 0.078
H -0.885 -2.858 -0.690
C 0.387 -1.253 -1.264
H -1.949 1.222 -0.981
H 3.079 -1.714 -2.930
H -0.852 -0.812 0.390
H 0.277 -3.299 -1.930
O 2.415 0.027 -1.685
H -2.563 0.538 1.810
C 0.035 1.079 -0.112
H 0.645 2.943 3.438
C 0.120 -0.453 0.029
H -0.411 -1.329 -3.276
O 2.228 -2.007 -2.581
H 1.466 1.450 2.967
C -1.692 0.780 2.425
H 0.801 -4.411 0.194
H 1.693 2.924 2.022
H 1.567 -3.079 2.167
C 1.778 -0.985 -1.816
C -1.428 3.516 1.190
C -0.614 -0.798 -2.344
H -1.316 0.997 -3.314
H 0.395 1.036 -2.893

Structure: C[Si](C)(C)[C@@H]1[C@@H](F)CC[C@]2(C(=O)O)CCCS[C@@H]12